# Computed tautomeric equilibria (isolated molecules, 298.15 K, ±0.6 kcal/mol)

tautomer A               tautomer B              ΔH (A to B) (kcal/mol)  ΔG (A to B) (kcal/mol)
CN(C)c1cc(C2CC2)n[nH]1   CN(C)c1cc(C2CC2)[nH]n1  -1.6                    -1.7
FC1=CNC(=Cc2ccccc2)C=N1  Fc1cnc(Cc2ccccc2)cn1    -20.9                   -20.8